Conformers, computed (isolated molecules, atoms numbered as in the SMILES, hydrogens last, ±0.004 eV)

FC(F)(F)c1coc(Cc2ccccc2)n1:

| conformer | shape | ΔE (eV) |
| --- | --- | --- |
| 1 | F1-C2-C5-C6 120°; O7-C8-C9-C10 77°; C8-C9-C10-C11 63° | 0.000 |
| 2 | F1-C2-C5-C6 121°; O7-C8-C9-C10 73°; C8-C9-C10-C11 58° | 0.000 |
| 3 | F1-C2-C5-C6 -1°; O7-C8-C9-C10 72°; C8-C9-C10-C11 -108° | 0.002 |

FC(F)(F)c1coc(Cl)n1:

| conformer | shape | ΔE (eV) |
| --- | --- | --- |
| 1 | F1-C2-C5-C6 120° | 0.000 |
| 2 | F1-C2-C5-C6 -179° | 0.087 |

FC(F)(F)c1nc(C2CC2)co1:

| conformer | shape | ΔE (eV) |
| --- | --- | --- |
| 1 | F1-C2-C5-N6 0°; N6-C7-C8-C9 -143° | 0.000 |
| 2 | F1-C2-C5-N6 121°; N6-C7-C8-C9 107° | 0.018 |

Fc1coc(C2CC2)n1:

| conformer | shape | ΔE (eV) |
| --- | --- | --- |
| 1 | O4-C5-C6-C7 -146° | 0.000 |
| 2 | O4-C5-C6-C7 34° | 0.018 |

N#Cc1coc(O)n1:

| conformer | shape | ΔE (eV) |
| --- | --- | --- |
| 1 | O5-C6-O7-H10 180° | 0.000 |
| 2 | O5-C6-O7-H10 0° | 0.108 |

NC(=O)c1coc(C2CC2)n1:

| conformer | shape | ΔE (eV) |
| --- | --- | --- |
| 1 | H12-N1-C2-O3 178°; N1-C2-C4-C5 -180°; O6-C7-C8-C9 -145° | 0.000 |
| 2 | H12-N1-C2-O3 0°; N1-C2-C4-C5 180°; O6-C7-C8-C9 -35° | 0.003 |
| 3 | H12-N1-C2-O3 156°; N1-C2-C4-C5 -23°; O6-C7-C8-C9 152° | 0.272 |
| 4 | H12-N1-C2-O3 -155°; N1-C2-C4-C5 24°; O6-C7-C8-C9 31° | 0.296 |